Calculated bond lengths and angles (isolated molecules, atoms numbered as in the SMILES, hydrogens last)

CSCSC(=O)CC1CCC1

bond: length (Å)
C1-S2: 1.798
S2-C3: 1.797
C3-S4: 1.806
S4-C5: 1.780
C5=O6: 1.207
C5-C7: 1.507
C7-C8: 1.522
C8-C9: 1.545
C9-C10: 1.545
C10-C11: 1.544
C11-C8: 1.545

angle: value (degrees)
C1-S2-C3: 99.5
S2-C3-S4: 115.0
C3-S4-C5: 99.9
S4-C5-O6: 123.6
S4-C5-C7: 112.8
O6-C5-C7: 123.5
C5-C7-C8: 109.6
C7-C8-C9: 118.9
C7-C8-C11: 118.3
C9-C8-C11: 88.2
C8-C9-C10: 88.0
C9-C10-C11: 88.2
C10-C11-C8: 88.0

CSCSC(=O)CC=O

bond: length (Å)
C1-S2: 1.799
S2-C3: 1.795
C3-S4: 1.808
S4-C5: 1.765
C5=O6: 1.208
C5-C7: 1.512
C7-C8: 1.515
C8=O9: 1.204

angle: value (degrees)
C1-S2-C3: 99.4
S2-C3-S4: 114.7
C3-S4-C5: 100.0
S4-C5-O6: 124.8
S4-C5-C7: 113.1
O6-C5-C7: 122.1
C5-C7-C8: 109.8
C7-C8-O9: 123.0

CSCSC(=O)CCC#N

bond: length (Å)
C1-S2: 1.799
S2-C3: 1.795
C3-S4: 1.809
S4-C5: 1.763
C5=O6: 1.208
C5-C7: 1.517
C7-C8: 1.529
C8-C9: 1.464
C9#N10: 1.156

angle: value (degrees)
C1-S2-C3: 99.7
S2-C3-S4: 114.3
C3-S4-C5: 100.1
S4-C5-O6: 124.8
S4-C5-C7: 113.1
O6-C5-C7: 122.1
C5-C7-C8: 110.3
C7-C8-C9: 111.0
C8-C9-N10: 177.6

CSCSC(=O)Cc1ccncc1

bond: length (Å)
C1-S2: 1.799
S2-C3: 1.796
C3-S4: 1.807
S4-C5: 1.771
C5=O6: 1.206
C5-C7: 1.518
C7-C8: 1.507
C8:C9: 1.390
C9:C10: 1.390
C10:N11: 1.335
N11:C12: 1.336
C12:C13: 1.389
C13:C8: 1.392

angle: value (degrees)
C1-S2-C3: 99.8
S2-C3-S4: 114.4
C3-S4-C5: 99.8
S4-C5-O6: 124.5
S4-C5-C7: 112.5
O6-C5-C7: 122.9
C5-C7-C8: 108.3
C7-C8-C9: 121.3
C7-C8-C13: 120.9
C9-C8-C13: 117.7
C8-C9-C10: 119.0
C9-C10-N11: 123.8
C10-N11-C12: 116.7
N11-C12-C13: 123.9

C[Si](C)(C)CC(=O)SCCl

bond: length (Å)
C1-Si2: 1.860
Si2-C3: 1.862
Si2-C4: 1.865
Si2-C5: 1.907
C5-C6: 1.487
C6=O7: 1.206
C6-S8: 1.799
S8-C9: 1.783
C9-Cl10: 1.784

angle: value (degrees)
C1-Si2-C3: 110.8
C1-Si2-C4: 111.2
C1-Si2-C5: 108.1
C3-Si2-C4: 110.8
C3-Si2-C5: 109.3
C4-Si2-C5: 106.6
Si2-C5-C6: 110.6
C5-C6-O7: 125.2
C5-C6-S8: 112.7
O7-C6-S8: 122.1
C6-S8-C9: 98.5
S8-C9-Cl10: 113.3